Proton affinities, computed (gas phase, 298.15 K, ±0.02 eV)

**CC(=O)Oc1cnc(N(C)C)cn1**

ion formed,atom,proton affinity (eV)
CC(=O)Oc1cnc(N(C)C)c[nH+]1,N,9.733
CC(=O)Oc1c[nH+]c(N(C)C)cn1,N,9.665
CC(=O)Oc1cnc([NH+](C)C)cn1,N,9.449
CC(=O)[OH+]c1cnc(N(C)C)cn1,O,8.102

**CC(=O)Oc1cnc(N)cn1**

ion formed,atom,proton affinity (eV)
CC(=O)Oc1cnc(N)c[nH+]1,N,9.545
CC(=O)Oc1c[nH+]c(N)cn1,N,9.383
CC(=[OH+])Oc1cnc(N)cn1,O,9.193
CC(=O)Oc1cnc([NH3+])cn1,N,8.786

**CC(=O)Oc1cnccn1**

ion formed,atom,proton affinity (eV)
CC(=O)Oc1cncc[nH+]1,N,9.282
CC(=O)Oc1c[nH+]ccn1,N,9.191

**CC(=O)c1cnc(-c2ccccc2)cn1**

ion formed,atom,proton affinity (eV)
CC(=O)c1cnc(-c2ccccc2)c[nH+]1,N,9.433
CC(=O)c1c[nH+]c(-c2ccccc2)cn1,N,9.381
CC(=[OH+])c1cnc(-c2ccccc2)cn1,O,9.088

**CC(=O)c1cnc(C(C)=O)cn1**

ion formed,atom,proton affinity (eV)
CC(=O)c1c[nH+]c(C(C)=O)cn1,N,9.106
CC(=O)c1cnc(C(C)=[OH+])cn1,O,8.675

**CC(=O)c1cnc(C(N)=O)cn1**

ion formed,atom,proton affinity (eV)
CC(=O)c1cnc(C(N)=O)c[nH+]1,N,9.112
CC(=O)c1c[nH+]c(C(N)=O)cn1,N,9.023
CC(=O)c1cnc(C(N)=[OH+])cn1,O,8.922
CC(=[OH+])c1cnc(C(N)=O)cn1,O,8.678

**CC(=O)c1cnc(C=O)cn1**

ion formed,atom,proton affinity (eV)
CC(=O)c1cnc(C=O)c[nH+]1,N,8.962
CC(=O)c1c[nH+]c(C=O)cn1,N,8.911
CC(=[OH+])c1cnc(C=O)cn1,O,8.566
CC(=O)c1cnc(C=[OH+])cn1,O,8.316

**CC(=O)c1cnc(CN)cn1**

ion formed,atom,proton affinity (eV)
CC(=O)c1c[nH+]c(CN)cn1,N,9.604
CC(=O)c1cnc(C[NH3+])cn1,N,9.506
CC(=O)c1cnc(CN)c[nH+]1,N,9.479
CC(=[OH+])c1cnc(CN)cn1,O,9.021

**CC(=O)c1cnc(CO)cn1**

ion formed,atom,proton affinity (eV)
CC(=O)c1cnc(CO)c[nH+]1,N,9.348
CC(=O)c1c[nH+]c(CO)cn1,N,9.344
CC(=[OH+])c1cnc(CO)cn1,O,8.911

**CC(=O)c1cnc(O)cn1**

ion formed,atom,proton affinity (eV)
CC(=O)c1cnc(O)c[nH+]1,N,9.199
CC(=[OH+])c1cnc(O)cn1,O,8.962
CC(=O)c1c[nH+]c(O)cn1,N,8.869
CC(=O)c1cnc([OH2+])cn1,O,7.123

**CC(=O)c1cnc(S(C)(=O)=O)cn1**

ion formed,atom,proton affinity (eV)
CC(=O)c1cnc(S(C)(=O)=O)c[nH+]1,N,8.888
CC(=O)c1c[nH+]c(S(C)(=O)=O)cn1,N,8.825
CC(=[OH+])c1cnc(S(C)(=O)=O)cn1,O,8.510
CC(=O)c1cnc(S(C)(=O)=[OH+])cn1,O,8.339